# Reaction thermochemistry (computed, gas phase, 298.15 K, from a machine-learned potential, ±0.7 kcal/mol)

reaction: reaction enthalpy (kcal/mol); ΔG (kcal/mol)
O=C(CCCl)ON=Cc1ccco1 + O[N+](=O)[O-] ⇌ O=C(CCCl)ON=Cc1ccc([N+](=O)[O-])o1 + O: -22.5; -21.7
O=C(CCCl)ON=Cc1ccncc1 ⇌ C=CC(=O)ON=Cc1ccncc1 + Cl: 14.0; 3.5
O=C(CCF)ON=CS + ClCl ⇌ O=C(ON=CS)C(Cl)CF + Cl: -23.4; -22.9
O=C(CCF)ON=C[N+](=O)[O-] + C ⇌ CC(=O)ON=C[N+](=O)[O-] + CCF: 0.2; -1.8
O=C(CCc1ccccc1)ON=CCCO + C ⇌ CCC(=O)ON=CCCO + Cc1ccccc1: 4.4; 0.6
O=C(CCc1ccccc1)ON=CS + C ⇌ CCC(=O)ON=CS + Cc1ccccc1: 3.6; -0.1
O=C(CCl)ON=CC1CO1 + [H][H] ⇌ O=C(CCl)ONCC1CO1: -19.9; -10.9
O=C(CO)ON=COC(F)(F)F + [H][H] ⇌ O=C(CO)ONCOC(F)(F)F: -23.3; -14.2